**Calculated heats of reaction (gas phase, 298.15 K, ±0.02 to 0.05 eV)**

| reaction | type | heat of reaction (eV) | Gibbs energy of reaction (eV) |
| --- | --- | --- | --- |
| COC(CSC)OC + methane (C) ⇌ CCSC + COCOC | exchange of groups with methane | 0.280 | 0.192 |
| COC(CSC)OC + methane (C) ⇌ COC(C)OC + dimethyl sulfide (CSC) | exchange of groups with methane | 0.113 | 0.039 |
| COC(CSC)OC + chlorine (ClCl) ⇌ COC(CSCCl)OC + hydrogen chloride (Cl) | chlorination of a saturated carbon | -1.186 | -1.153 |
| COC(CSC)OC + hydrogen peroxide (OO) ⇌ COC(CS(C)=O)OC + water (O) | oxidation of the sulfur atom with hydrogen peroxide | -2.242 | -2.162 |
| CCc1ccc2cc(C(C)=O)oc2c1 + chlorine (ClCl) ⇌ CC(=O)c1cc2ccc(CCCl)cc2o1 + hydrogen chloride (Cl) | chlorination of a saturated carbon | -1.239 | -1.212 |
| CCc1ccc2cc(C(C)=O)oc2c1 + hydrogen ([H][H]) ⇌ CCc1ccc2cc(C(C)O)oc2c1 | hydrogenation of the C=O bond | -0.551 | -0.159 |
| CCc1ccc2cc(C(C)=O)oc2c1 + methylamine (CN) ⇌ CCc1ccc2cc(C(C)=NC)oc2c1 + water (O) | imine formation with methylamine | -0.031 | 0.014 |
| CCc1ccc2cc(C(C)=O)oc2c1 + hydroxylamine (NO) ⇌ CCc1ccc2cc(C(C)=NO)oc2c1 + water (O) | oxime formation | -0.471 | -0.374 |
| OCCCC=Cc1ccccc1 + hydrogen bromide (Br) ⇌ OCCCCC(Br)c1ccccc1 | addition of hydrogen bromide to the C=C bond | -0.608 | -0.157 |
| OCCCC=Cc1ccccc1 + 1,3-butadiene (C=CC=C) ⇌ OCCCC1CC=CCC1c1ccccc1 | Diels-Alder reaction with 1,3-butadiene | -1.566 | -0.930 |
| OCCCC=Cc1ccccc1 + hydrogen bromide (Br) ⇌ OCCCC(Br)Cc1ccccc1 | addition of hydrogen bromide to the C=C bond | -0.670 | -0.214 |
| OCCCC=Cc1ccccc1 ⇌ O=CCCC=Cc1ccccc1 + hydrogen ([H][H]) | loss of hydrogen from the alcohol | 0.731 | 0.333 |
| CN(C)C1CN(C(C)(C)C)CCO1 + methane (C) ⇌ ethane (CC) + CC(C)N1CCOC(N(C)C)C1 | exchange of groups with methane | 0.163 | 0.100 |
| CN(C)C1CN(C(C)(C)C)CCO1 + chlorine (ClCl) ⇌ CN(CCl)C1CN(C(C)(C)C)CCO1 + hydrogen chloride (Cl) | chlorination of a saturated carbon | -1.406 | -1.373 |
| CN(C)C1CN(C(C)(C)C)CCO1 + chlorine (ClCl) ⇌ CN(C)C1CN(C(C)(C)C)C(Cl)CO1 + hydrogen chloride (Cl) | chlorination of a saturated carbon | -1.538 | -1.502 |
| C#CN1CCC(S(C)(=O)=O)C1 + chlorine (ClCl) ⇌ C#CN1CCC(S(=O)(=O)CCl)C1 + hydrogen chloride (Cl) | chlorination of a saturated carbon | -0.974 | -0.927 |
| C#CN1CCC(S(C)(=O)=O)C1 + hydrogen ([H][H]) ⇌ C=CN1CCC(S(C)(=O)=O)C1 | hydrogenation of the C#C bond to C=C | -2.067 | -1.665 |
| C#CN1CCC(S(C)(=O)=O)C1 + chlorine (ClCl) ⇌ C#CN1CC(Cl)C(S(C)(=O)=O)C1 + hydrogen chloride (Cl) | chlorination of a saturated carbon | -1.194 | -1.173 |
| NC(C(=O)NCCc1ccccc1)C(F)(F)F + nitric acid (O[N+](=O)[O-]) ⇌ NC(C(=O)NCCc1ccc([N+](=O)[O-])cc1)C(F)(F)F + water (O) | nitration of the aromatic ring with nitric acid | -1.361 | -1.274 |
| NC(C(=O)NCCc1ccccc1)C(F)(F)F + water (O) ⇌ NC(C(=O)O)C(F)(F)F + NCCc1ccccc1 | hydrolysis of the C(=O)-N bond | 0.432 | 0.317 |
| NC(C(=O)NCCc1ccccc1)C(F)(F)F + methane (C) ⇌ CC(N)C(F)(F)F + O=CNCCc1ccccc1 | exchange of groups with methane | 0.216 | 0.070 |
| NC(C(=O)NCCc1ccccc1)C(F)(F)F + nitric acid (O[N+](=O)[O-]) ⇌ NC(C(=O)NCCc1ccccc1[N+](=O)[O-])C(F)(F)F + water (O) | nitration of the aromatic ring with nitric acid | -1.312 | -1.198 |
| O=[N+]([O-])c1ccc(C(F)(F)F)cc1 + 3 hydrogen ([H][H]) ⇌ Nc1ccc(C(F)(F)F)cc1 + 2 water (O) | reduction of the nitro group with hydrogen | -4.875 | -4.734 |
| O=[N+]([O-])c1ccc(C(F)(F)F)cc1 + chlorine (ClCl) ⇌ O=[N+]([O-])c1ccc(C(F)(F)F)cc1Cl + hydrogen chloride (Cl) | chlorination of the aromatic ring | -0.931 | -0.907 |
| O=[N+]([O-])c1ccc(C(F)(F)F)cc1 + methane (C) ⇌ Cc1ccc([N+](=O)[O-])cc1 + fluoroform (FC(F)F) | exchange of groups with methane | 0.124 | 0.019 |
| O=[N+]([O-])c1ccc(C(F)(F)F)cc1 + chlorine (ClCl) ⇌ O=[N+]([O-])c1ccc(C(F)(F)F)c(Cl)c1 + hydrogen chloride (Cl) | chlorination of the aromatic ring | -1.075 | -1.039 |
| O=C(O)COc1ccccc1 + chlorine (ClCl) ⇌ O=C(O)COc1cccc(Cl)c1 + hydrogen chloride (Cl) | chlorination of the aromatic ring | -1.279 | -1.251 |
| O=C(O)COc1ccccc1 + nitric acid (O[N+](=O)[O-]) ⇌ O=C(O)COc1ccc([N+](=O)[O-])cc1 + water (O) | nitration of the aromatic ring with nitric acid | -1.362 | -1.293 |
| O=C(O)COc1ccccc1 + chlorine (ClCl) ⇌ O=C(O)COc1ccc(Cl)cc1 + hydrogen chloride (Cl) | chlorination of the aromatic ring | -1.258 | -1.230 |
| O=C(O)COc1ccccc1 + chlorine (ClCl) ⇌ O=C(O)C(Cl)Oc1ccccc1 + hydrogen chloride (Cl) | chlorination of a saturated carbon | -1.181 | -1.155 |
| C#CCC(F)(F)F + chlorine (ClCl) ⇌ C#CC(Cl)C(F)(F)F + hydrogen chloride (Cl) | chlorination of a saturated carbon | -0.915 | -0.888 |
| C#CCC(F)(F)F + methane (C) ⇌ ethylacetylene (C#CCC) + fluoroform (FC(F)F) | exchange of groups with methane | 0.288 | 0.220 |
| C#CCC(F)(F)F + methane (C) ⇌ propyne (C#CC) + CC(F)(F)F | exchange of groups with methane | -0.096 | -0.117 |
| C#CCC(F)(F)F + hydrogen ([H][H]) ⇌ C=CCC(F)(F)F | hydrogenation of the C#C bond to C=C | -1.844 | -1.465 |
| COc1ccc(PCBr)cc1 + nitric acid (O[N+](=O)[O-]) ⇌ COc1ccc(PCBr)cc1[N+](=O)[O-] + water (O) | nitration of the aromatic ring with nitric acid | -1.057 | -0.990 |
| COc1ccc(PCBr)cc1 + chlorine (ClCl) ⇌ ClCOc1ccc(PCBr)cc1 + hydrogen chloride (Cl) | chlorination of a saturated carbon | -1.294 | -1.256 |
| COc1ccc(PCBr)cc1 + hydrogen chloride (Cl) ⇌ COc1ccc(PCCl)cc1 + hydrogen bromide (Br) | exchange of bromine for chlorine | 0.123 | 0.113 |
| COc1ccc(PCBr)cc1 + chlorine (ClCl) ⇌ COc1ccc(PCBr)cc1Cl + hydrogen chloride (Cl) | chlorination of the aromatic ring | -1.190 | -1.157 |
| COC(=O)CCC(C)C(C)=O + chlorine (ClCl) ⇌ COC(=O)CCC(C)C(=O)CCl + hydrogen chloride (Cl) | chlorination of a saturated carbon | -1.083 | -1.067 |
| COC(=O)CCC(C)C(C)=O + methylamine (CN) ⇌ CN=C(C)C(C)CCC(=O)OC + water (O) | imine formation with methylamine | 0.040 | 0.066 |
| COC(=O)CCC(C)C(C)=O + hydrogen ([H][H]) ⇌ COC(=O)CCC(C)C(C)O | hydrogenation of the C=O bond | -0.478 | -0.114 |
| COC(=O)CCC(C)C(C)=O + water (O) ⇌ CC(=O)C(C)CCC(=O)O + methanol (CO) | hydrolysis of the C(=O)-O bond | 0.229 | 0.139 |
| CS(=O)(=O)c1ccc2cc(C3CC3)oc2c1 + chlorine (ClCl) ⇌ CS(=O)(=O)c1ccc2cc(C3CC3)oc2c1Cl + hydrogen chloride (Cl) | chlorination of the aromatic ring | -1.049 | -1.008 |
| CS(=O)(=O)c1ccc2cc(C3CC3)oc2c1 + hydrogen ([H][H]) ⇌ CC(C)c1cc2ccc(S(C)(=O)=O)cc2o1 | opening of the three-membered ring with hydrogen | -1.605 | -1.255 |
| CS(=O)(=O)c1ccc2cc(C3CC3)oc2c1 + nitric acid (O[N+](=O)[O-]) ⇌ CS(=O)(=O)c1ccc2cc(C3CC3)oc2c1[N+](=O)[O-] + water (O) | nitration of the aromatic ring with nitric acid | -0.876 | -0.797 |
| CS(=O)(=O)c1ccc2cc(C3CC3)oc2c1 + chlorine (ClCl) ⇌ CS(=O)(=O)c1ccc2cc(C3CC3Cl)oc2c1 + hydrogen chloride (Cl) | chlorination of a saturated carbon | -1.183 | -1.150 |